**Calculated enthalpies of isomers (gas phase, 298.15 K)**

C7H18NOPSi (±0.02 eV):

isomer	enthalpy above the lowest of these (eV)
CP(C)C[Si](C)(C)[C@@H]1O[C@H]1N	0.000
CP(C)C/C(=N\O)[Si](C)(C)C	0.309

C13H16O2 (±0.03 eV):

isomer	enthalpy above the lowest of these (eV)
CC#CC[C@@H](O)[C@@H](O)c1ccc(C)cc1	0.000
CC#C[C@@H](O)[C@@H](O)Cc1ccc(C)cc1	0.107
C#CCC[C@@H](O)[C@H](O)c1ccc(C)cc1	0.185

C15H25N3S2 (±0.013 eV):

isomer	enthalpy above the lowest of these (eV)
C[C@@H](CS[C@@H]1CCC[C@@H]2CCCC[C@H]2C1)c1nnns1	0.000
C[C@@H](CS[C@@H]1CCC[C@H]2CCCC[C@@H]2C1)c1nnns1	0.007
C[C@@H](CS[C@@H]1CCC[C@@H]2CCCC[C@@H]2C1)c1nnns1	0.060
C[C@@H](CS[C@@H]1CCC[C@H]2CCCC[C@H]2C1)c1nnns1	0.132

C8H9NO3S (±0.02 eV):

isomer	enthalpy above the lowest of these (eV)
CC(=O)c1ccccc1S(N)(=O)=O	0.000
CS(=O)(=O)c1ccccc1/C=N/O	1.860
O=[N+]([O-])c1ccc(COCS)cc1	3.078